# Enthalpies of homolysis of OCCc1ccco1 (computed, gas phase, 298.15 K, ±1.9 kJ/mol)

bond	radicals formed	enthalpy of homolysis (kJ/mol)
C-C	[CH2]O + [CH2]c1ccco1	304
C-H	OC[CH]c1ccco1 + [H]	362
C-H	O[CH]Cc1ccco1 + [H]	400
C-O	[OH] + [CH2]Cc1ccco1	402
O-H	[O]CCc1ccco1 + [H]	444
C-C	[CH2]CO + [c]1ccco1	475
C-H	OCCc1cc[c]o1 + [H]	501
C-H	OCCc1c[c]co1 + [H]	502
C-H	OCCc1[c]cco1 + [H]	502